Calculated electron affinities of radicals (gas phase, 298.15 K, machine-learned potential, ±0.5 kcal/mol)

radical,anion,electron affinity (kcal/mol)
CC(C)[CH]C(=O)N(C)CC(N)=O,CC(C)[CH-]C(=O)N(C)CC(N)=O,46.5
CC(C)CC(=O)N(C)[CH]C(N)=O,CC(C)CC(=O)N(C)[CH-]C(N)=O,44.3
CC(C)CC(=O)N(C)CC([NH])=O,CC(C)CC(=O)N(C)CC([NH-])=O,76.7
CC(C)[CH]C(=O)N(C)CC1CC1,CC(C)[CH-]C(=O)N(C)CC1CC1,36.3
CC(C)[CH]C(=O)N(C)CC=O,CC(C)[CH-]C(=O)N(C)CC=O,41.5
CC(C)CC(=O)N(C)[CH]C=O,CC(C)CC(=O)N(C)[CH-]C=O,48.1
CC(C)[CH]C(=O)N(C)CCN,CC(C)[CH-]C(=O)N(C)CCN,39.3
CC(C)CC(=O)N(C)CC[NH],CC(C)CC(=O)N(C)CC[NH-],29.6
CC(C)[CH]C(=O)N(C)CCO,CC(C)[CH-]C(=O)N(C)CCO,45.1
CC(C)CC(=O)N(C)CC[O],CC(C)CC(=O)N(C)CC[O-],54.4
CC(C)[CH]C(=O)N(C)CCc1ccccc1,CC(C)[CH-]C(=O)N(C)CCc1ccccc1,37.4
CC(C)CC(=O)N(C)C[O],CC(C)CC(=O)N(C)C[O-],61.1